Conformers, computed (isolated molecules, atoms numbered as in the SMILES, hydrogens last, from a machine-learned potential, ±0.1 kcal/mol):

O=C/C=N\CB(O)O:

| conformer | shape | ΔE (kcal/mol) |
| --- | --- | --- |
| 1 | O1-C2-C3-N4 178°; C3-N4-C5-B6 -137°; N4-C5-B6-O7 -13°; C5-B6-O7-H13 1°; C5-B6-O8-H14 178°; hydrogen bond O7-H···N4 2.21 Å | 0.00 |
| 2 | O1-C2-C3-N4 -34°; C3-N4-C5-B6 93°; N4-C5-B6-O7 104°; C5-B6-O7-H13 180°; C5-B6-O8-H14 -3°; hydrogen bond O8-H···O1 1.90 Å | 0.35 |
| 3 | O1-C2-C3-N4 -30°; C3-N4-C5-B6 93°; N4-C5-B6-O7 97°; C5-B6-O7-H13 -2°; C5-B6-O8-H14 -1°; hydrogen bond O8-H···O1 1.93 Å | 2.54 |

O[C@@H](c1nnncc1S)[C@@]1(/C=C/[C@H]2CCCO2)CCON1:

| conformer | shape | ΔE (kcal/mol) |
| --- | --- | --- |
| 1 | H22-O1-C2-C3 -41°; O1-C2-C3-N4 35°; C7-C8-S9-H25 153°; O1-C2-C10-C11 -67°; C2-C10-C11-C12 96°; hydrogen bond O1-H···N4 2.15 Å | 0.00 |
| 2 | H22-O1-C2-C3 -163°; O1-C2-C3-N4 115°; C7-C8-S9-H25 -156°; O1-C2-C10-C11 172°; C2-C10-C11-C12 108°; hydrogen bond O1-H···O20 1.99 Å | 1.93 |
| 3 | H22-O1-C2-C3 -164°; O1-C2-C3-N4 -149°; C7-C8-S9-H25 168°; O1-C2-C10-C11 175°; C2-C10-C11-C12 111°; hydrogen bond O1-H···O20 1.91 Å | 2.04 |
| 4 | H22-O1-C2-C3 -35°; O1-C2-C3-N4 39°; C7-C8-S9-H25 -15°; O1-C2-C10-C11 -180°; C2-C10-C11-C12 93°; hydrogen bond O1-H···N4 2.15 Å; hydrogen bond N21-H···O1 2.30 Å | 3.38 |
| 5 | H22-O1-C2-C3 -156°; O1-C2-C3-N4 -147°; C7-C8-S9-H25 167°; O1-C2-C10-C11 178°; C2-C10-C11-C12 106°; hydrogen bond O1-H···O20 1.81 Å | 6.26 |

c1ncc2nnc3cn[nH]c3c2c1COC1CCCCC1:

| conformer | shape | ΔE (kcal/mol) |
| --- | --- | --- |
| 1 | C12-C13-C14-O15 52°; C13-C14-O15-C16 69°; C14-O15-C16-C17 86°; O15 on C16 axial; hydrogen bond N10-H···O15 1.99 Å | 0.00 |
| 2 | C12-C13-C14-O15 57°; C13-C14-O15-C16 152°; C14-O15-C16-C17 -171°; O15 on C16 axial; hydrogen bond N10-H···O15 2.01 Å | 1.27 |
| 3 | C12-C13-C14-O15 54°; C13-C14-O15-C16 68°; C14-O15-C16-C17 -155°; hydrogen bond N10-H···O15 1.99 Å | 5.60 |
| 4 | C12-C13-C14-O15 -179°; C13-C14-O15-C16 -166°; C14-O15-C16-C17 172°; O15 on C16 axial | 5.72 |
| 5 | C12-C13-C14-O15 173°; C13-C14-O15-C16 -82°; C14-O15-C16-C17 155°; O15 on C16 axial | 6.20 |